Bond dissociation enthalpy by substituent, calculated (isolated molecules, 298.15 K, ±0.5 kcal/mol)

substituent: molecule, product, bond dissociation enthalpy (kcal/mol)
dihydroxyboryl: C=C=CCB(O)O, C=C=[C]CB(O)O + [H], 86.1
dimethylphosphino: C=C=CCP(C)C, C=C=[C]CP(C)C + [H], 86.5
silyl: C=C=CC[SiH3], C=C=[C]C[SiH3] + [H], 86.7
tert-butyl: C=C=CCC(C)(C)C, C=C=[C]CC(C)(C)C + [H], 86.9
carbamoyl: C=C=CCC(N)=O, C=C=[C]CC(N)=O + [H], 87.0
hydroxymethyl: C=C=CCCO, C=C=[C]CCO + [H], 87.1
isopropyl: C=C=CCC(C)C, C=C=[C]CC(C)C + [H], 87.5
aminomethyl: C=C=CCCN, C=C=[C]CCN + [H], 87.6
2-hydroxyethyl: C=C=CCCCO, C=C=[C]CCCO + [H], 88.0
benzyl: C=C=CCCc1ccccc1, C=C=[C]CCc1ccccc1 + [H], 88.2
isopropenyl: C=C=CCC(=C)C, C=C=[C]CC(=C)C + [H], 88.2
2-oxopropyl: C=C=CCCC(C)=O, C=C=[C]CCC(C)=O + [H], 88.2
fluoromethyl: C=C=CCCF, C=C=[C]CCF + [H], 88.3
propargyl: C#CCCC=C=C, C#CCC[C]=C=C + [H], 88.4
carboxymethyl: C=C=CCCC(=O)O, C=C=[C]CCC(=O)O + [H], 88.5
4-methoxyphenyl: C=C=CCc1ccc(OC)cc1, C=C=[C]Cc1ccc(OC)cc1 + [H], 88.5
acetyl: C=C=CCC(C)=O, C=C=[C]CC(C)=O + [H], 88.6
4-methylphenyl: C=C=CCc1ccc(C)cc1, C=C=[C]Cc1ccc(C)cc1 + [H], 88.6
4-aminophenyl: C=C=CCc1ccc(N)cc1, C=C=[C]Cc1ccc(N)cc1 + [H], 88.7
dimethylamino: C=C=CCN(C)C, C=C=[C]CN(C)C + [H], 88.8
2-furyl: C=C=CCc1ccco1, C=C=[C]Cc1ccco1 + [H], 88.9
4-cyanophenyl: C=C=CCc1ccc(C#N)cc1, C=C=[C]Cc1ccc(C#N)cc1 + [H], 88.9
formyl: C=C=CCC=O, C=C=[C]CC=O + [H], 89.0
amino: C=C=CCN, C=C=[C]CN + [H], 89.2
cyanomethyl: C=C=CCCC#N, C=C=[C]CCC#N + [H], 89.3
difluoromethyl: C=C=CCC(F)F, C=C=[C]CC(F)F + [H], 89.4
2-thienyl: C=C=CCc1cccs1, C=C=[C]Cc1cccs1 + [H], 89.5
propynyl: C=C=CCC#CC, C=C=[C]CC#CC + [H], 89.9
methoxy: C=C=CCOC, C=C=[C]COC + [H], 90.0
bromo: C=C=CCBr, C=C=[C]CBr + [H], 90.0
methoxycarbonyl: C=C=CCC(=O)OC, C=C=[C]CC(=O)OC + [H], 90.0
acetamido: C=C=CCNC(C)=O, C=C=[C]CNC(C)=O + [H], 90.1
carboxy: C=C=CCC(=O)O, C=C=[C]CC(=O)O + [H], 90.2
trifluoromethyl: C=C=CCC(F)(F)F, C=C=[C]CC(F)(F)F + [H], 90.2
ethynyl: C#CCC=C=C, C#CC[C]=C=C + [H], 90.2
hydroxy: C=C=CCO, C=C=[C]CO + [H], 90.3
phenoxy: C=C=CCOc1ccccc1, C=C=[C]COc1ccccc1 + [H], 90.4
methylsulfonyl: C=C=CCS(C)(=O)=O, C=C=[C]CS(C)(=O)=O + [H], 90.5
chloro: C=C=CCCl, C=C=[C]CCl + [H], 90.9
nitro: C=C=CC[N+](=O)[O-], C=C=[C]C[N+](=O)[O-] + [H], 92.3

2-furyl: C=CCC(Cl)Cc1ccco1, C=CCC(Cl)[CH]c1ccco1 + [H], 85.5
methyl: C=CCC(Cl)CC, C=CCC(Cl)[CH]C + [H], 97.8
trifluoromethoxy: C=CCC(Cl)COC(F)(F)F, C=CCC(Cl)[CH]OC(F)(F)F + [H], 98.3
chloromethyl: C=CCC(Cl)CCCl, C=CCC(Cl)[CH]CCl + [H], 98.9
hydroxymethyl: C=CCC(Cl)CCO, C=CCC(Cl)[CH]CO + [H], 99.0
H: C=CCC(C)Cl, [CH2]C(Cl)CC=C + [H], 101.7

ethynyl: C#CC(=S)CCN, C#C[C]=S + [CH2]CN, 79.0
dimethylamino: CN(C)C(=S)CCN, CN(C)[C]=S + [CH2]CN, 82.4
tert-butyl: CC(C)(C)C(=S)CCN, CC(C)(C)[C]=S + [CH2]CN, 83.2
H: NCCC=S, [CH2]CN + [CH]=S, 85.5
chloromethyl: NCCC(=S)CCl, [CH2]CN + S=[C]CCl, 87.4
phenoxy: NCCC(=S)Oc1ccccc1, [CH2]CN + S=[C]Oc1ccccc1, 89.7
nitro: NCCC(=S)[N+](=O)[O-], [CH2]CN + O=[N+]([O-])[C]=S, 90.6
methoxy: COC(=S)CCN, CO[C]=S + [CH2]CN, 90.8